## Computed enthalpies of isomers (gas phase, 298.15 K, ±1.9 kJ/mol)

### C8H15OP

isomer: ΔH relative to the lowest isomer listed (kJ/mol)
- CC(=O)[C@@H]1CC[C@H]1P(C)C: 46.2
- COC[C@@H]1[C@@H]2[C@H]1[C@H]2P(C)C: 251.9
- CP(C)/C=C(\CO)C1CC1: 135.9
- CP(C)[C@@H]1CC[C@@H](C=O)C1: 0.0
- CP(C)[C@@H]1CCC=C[C@H]1O: 23.1
- COC[C@@H]1C=C(P(C)C)C1: 174.8

### C9H11Cl2N

- NCC[C@@H](Cl)c1ccc(Cl)cc1: 3.8
- CCc1cc(CN)c(Cl)cc1Cl: 0.0

### C14H19N7O3

- CC(=O)NC[C@@](C)(COCc1cccnc1)c1nnn(/C=N\O)n1: 0.0
- CC(=O)NC[C@@](C)(COCc1cccnc1)c1nnn(/C=N/O)n1: 0.1